Effects of one substituent (computed, gas phase, 298.15 K, machine-learned potential, ±0.02 eV)

**Bond dissociation enthalpy**

| substituent | molecule | product | bond dissociation enthalpy (eV) |
| --- | --- | --- | --- |
| methyl | Cc1ccc([N+](=O)[O-])[nH]1 | Cc1[c]cc([N+](=O)[O-])[nH]1 + [H] | 5.201 |
| H | O=[N+]([O-])c1ccc[nH]1 | O=[N+]([O-])c1c[c]c[nH]1 + [H] | 5.206 |
| amino | Nc1ccc([N+](=O)[O-])[nH]1 | Nc1[c]cc([N+](=O)[O-])[nH]1 + [H] | 5.222 |
| dihydroxyboryl | O=[N+]([O-])c1ccc(B(O)O)[nH]1 | O=[N+]([O-])c1c[c]c(B(O)O)[nH]1 + [H] | 5.145 |
| aminomethyl | NCc1ccc([N+](=O)[O-])[nH]1 | NCc1[c]cc([N+](=O)[O-])[nH]1 + [H] | 5.197 |
| fluoro | O=[N+]([O-])c1ccc(F)[nH]1 | O=[N+]([O-])c1c[c]c(F)[nH]1 + [H] | 5.285 |
| carboxymethyl | O=C(O)Cc1ccc([N+](=O)[O-])[nH]1 | O=C(O)Cc1[c]cc([N+](=O)[O-])[nH]1 + [H] | 5.198 |
| oxiranyl | O=[N+]([O-])c1ccc(C2CO2)[nH]1 | O=[N+]([O-])c1c[c]c(C2CO2)[nH]1 + [H] | 5.212 |
| methylthio | CSc1ccc([N+](=O)[O-])[nH]1 | CSc1[c]cc([N+](=O)[O-])[nH]1 + [H] | 5.220 |
| benzyl | O=[N+]([O-])c1ccc(Cc2ccccc2)[nH]1 | O=[N+]([O-])c1c[c]c(Cc2ccccc2)[nH]1 + [H] | 5.199 |
| fluoromethyl | O=[N+]([O-])c1ccc(CF)[nH]1 | O=[N+]([O-])c1c[c]c(CF)[nH]1 + [H] | 5.210 |

**Proton affinity**

| substituent | molecule | product | proton affinity (eV) |
| --- | --- | --- | --- |
| chloromethyl | COc1ccc(C(N)(O)CCCl)cc1 | COc1ccc(C([NH3+])(O)CCCl)cc1 | 9.734 |
| silyl | COc1ccc(C(N)(O)C[SiH3])cc1 | COc1ccc(C([NH3+])(O)C[SiH3])cc1 | 9.655 |
| cyclobutyl | COc1ccc(C(N)(O)CC2CCC2)cc1 | COc1ccc(C([NH3+])(O)CC2CCC2)cc1 | 9.765 |
| carbamoyl | COc1ccc(C(N)(O)CC(N)=O)cc1 | COc1ccc(C([NH3+])(O)CC(N)=O)cc1 | 9.978 |
| dimethylamino | COc1ccc(C(N)(O)CN(C)C)cc1 | COc1ccc(C([NH3+])(O)CN(C)C)cc1 | 9.903 |
| H | COc1ccc(C(C)(N)O)cc1 | COc1ccc(C(C)([NH3+])O)cc1 | 9.640 |